Reaction enthalpies from bond strengths, computed (isolated molecules, 298.15 K, bond dissociation enthalpies in kJ/mol, ±2 kJ/mol):

c1nc2c([nH]1)CCCC2 + chlorine, ClCl -> Clc1nc2c([nH]1)CCCC2 + hydrogen chloride, Cl
Broken: C-H in c1nc2c([nH]1)CCCC2 486.2, Cl-Cl in chlorine, ClCl 242.0
Formed: C-Cl in Clc1nc2c([nH]1)CCCC2 414.1, H-Cl in hydrogen chloride, Cl 431.1
ΔH = 728.2 - 845.2 = -117.0 kJ/mol